**Bonds broken and formed (computed, gas phase, 298.15 K, bond dissociation enthalpies in kJ/mol, ±2 kJ/mol)**

O=C(C[SiH3])C(O)S + C → CS + O=C(CO)C[SiH3]
Broken: S-C in O=C(C[SiH3])C(O)S 239.3, C-H in C 438.0
Formed: S-C in CS 311.1, C-H in O=C(CO)C[SiH3] 340.2
ΔH = 677.3 - 651.3 = 26.0 kJ/mol

O=C(Cc1ccc([N+](=O)[O-])cc1)C(O)C1CC1 + S → OC(S)C1CC1 + O=CCc1ccc([N+](=O)[O-])cc1
Broken: C-C in O=C(Cc1ccc([N+](=O)[O-])cc1)C(O)C1CC1 339.1, S-H in S 380.5
Formed: C-S in OC(S)C1CC1 299.9, C-H in O=CCc1ccc([N+](=O)[O-])cc1 373.1
ΔH = 719.6 - 673.0 = 46.6 kJ/mol

O=C(Cc1ccccc1)C(O)S + Cl → O=C(C(O)S)C(Cl)c1ccccc1 + [H][H]
Broken: C-H in O=C(Cc1ccccc1)C(O)S 347.1, Cl-H in Cl 431.1
Formed: C-Cl in O=C(C(O)S)C(Cl)c1ccccc1 264.9, H-H in [H][H] 435.4
ΔH = 778.2 - 700.3 = 77.9 kJ/mol

O=C(O)CC(=O)C(O)Oc1ccccc1 + C → CO + O=CCC(=O)C(O)Oc1ccccc1
Broken: O-C in O=C(O)CC(=O)C(O)Oc1ccccc1 458.7, C-H in C 438.0
Formed: O-C in CO 384.1, C-H in O=CCC(=O)C(O)Oc1ccccc1 375.0
ΔH = 896.7 - 759.1 = 137.6 kJ/mol